# Enthalpies of isomers, computed (isolated molecules, 298.15 K)

## C16H21N3O4 (±1 kcal/mol)

isomer,enthalpy above the lowest of these (kcal/mol)
COC(=O)[C@H]1CC[C@H](C(=O)N[C@@H]2CCOc3cncnc32)CC1,0.0
COC(=O)[C@@H]1[C@@H]2CCC[C@H]2[C@@H]1NC(=O)NCOc1ccncc1,34.6
C=C[C@@H]1C[C@H](CC)[C@@H](C(=O)Oc2ncc(COC(C)=O)nn2)C1,41.6
CC(=O)N[C@@H]1CCCC[C@](C(=O)Nc2ccccc2)([N+](=O)[O-])C1,45.6
O[C@@H](c1cncc2c1CCOC2)[C@@H]1N[C@@H]2[C@H]1NC[C@@H]1OCO[C@H]21,64.5

## C6H15NOSSi (±0.2 kcal/mol)

isomer,enthalpy above the lowest of these (kcal/mol)
C[Si](C)(C)[C@@H]1CS[C@H](N)O1,0.0
C[Si](C)(C)[C@@H]1CS[C@@H](N)O1,0.1

## C8H13NO3 (±0.2 kcal/mol)

isomer,enthalpy above the lowest of these (kcal/mol)
C=C[C@@H](NC(C)=O)O/C=C/CO,0.0
C=C[C@@H](NC(C)=O)O/C=C\CO,0.2

## C3H7N3O2S (±0.4 kcal/mol)

isomer,enthalpy above the lowest of these (kcal/mol)
CSNC(=O)NC(N)=O,0.0
NCNC(=S)NC(=O)O,4.2
COC(=O)NC(=S)NN,34.1
CC(=O)NNC(=O)NS,37.1
N#CCS(=O)(=O)NCN,48.4
N#CCNS(=O)(=O)CN,50.1
CC(=O)NNC(=S)NO,73.4
CC(=O)ONC(=S)NN,75.4
CS(=O)(=O)[C@@H]1CN=NN1,76.3
CS(=O)(=O)N1CCN=N1,78.1
C[C@@H](N=[N+]=[N-])S(C)(=O)=O,79.1
CCNC(=S)N[N+](=O)[O-],102.7

## C9H14O (±0.2 kcal/mol)

isomer,enthalpy above the lowest of these (kcal/mol)
C#C[C@@H]1CCC[C@H](CO)C1,0.0
C#C[C@@H]1CCC[C@@H](CO)C1,0.1

## C7H14O4S2 (±0.2 kcal/mol)

isomer,enthalpy above the lowest of these (kcal/mol)
CS(=O)(=O)[C@@H]1CC[C@@H](S(C)(=O)=O)C1,0.0
CS(=O)(=O)[C@@H]1CC[C@H](S(C)(=O)=O)C1,0.8